# Calculated dissociation curves of water, O and chlorine, ClCl, O···Cl (isolated molecules, molecules kept rigid in the shapes that they have in contact, zero with the same shapes far apart, ±0.1 kcal/mol)

distance (Å): energy (kcal/mol)
2.39: -0.7
2.59: -2.5
2.79: -2.9
2.99: -2.7
3.19: -2.3
3.49: -1.7
3.79: -1.2
4.29: -0.7
4.79: -0.4
5.79: -0.1
6.79: 0.0
8.79: 0.0